Calculated conformers of CC(=O)[C@H](O)/C=C\F (isolated molecules, atoms numbered as in the SMILES, hydrogens last, ±0.1 kcal/mol)

conformer: shape | ΔE (kcal/mol)
1: C1-C2-C4-O5 180°; C2-C4-O5-H13 2°; C2-C4-C6-C7 -98°; hydrogen bond O5-H···O3 1.98 Å | 0.00
2: C1-C2-C4-O5 -170°; C2-C4-O5-H13 -5°; C2-C4-C6-C7 -100°; hydrogen bond O5-H···O3 1.98 Å | 0.21
3: C1-C2-C4-O5 -167°; C2-C4-O5-H13 -11°; C2-C4-C6-C7 15°; hydrogen bond O5-H···O3 1.99 Å | 2.30
4: C1-C2-C4-O5 -34°; C2-C4-O5-H13 180°; C2-C4-C6-C7 -134° | 4.07
5: C1-C2-C4-O5 53°; C2-C4-O5-H13 73°; C2-C4-C6-C7 -102° | 5.41